**Reaction enthalpies from bond strengths, calculated (isolated molecules, 298.15 K, bond dissociation enthalpies in kcal/mol, from a machine-learned potential, ±0.6 kcal/mol)**

O=NOCC(=O)NCF + S → O=NOCS + O=CNCF
Broken: C-C in O=NOCC(=O)NCF 85.3, S-H in S 90.9
Formed: C-S in O=NOCS 71.7, C-H in O=CNCF 94.5
ΔH = 176.2 - 166.2 = 10.0 kcal/mol

[N-]=[N+]=CCC(=O)NCC1CC1 + ClCl → [N-]=[N+]=CCC(=O)NCC1CC1Cl + Cl
Broken: C-H in [N-]=[N+]=CCC(=O)NCC1CC1 109.0, Cl-Cl in ClCl 57.8
Formed: C-Cl in [N-]=[N+]=CCC(=O)NCC1CC1Cl 92.8, H-Cl in Cl 103.0
ΔH = 166.8 - 195.8 = -29.0 kcal/mol

[N-]=[N+]=NC(=O)CC(=O)NCBr + N → [N-]=[N+]=NC(=O)CN + O=CNCBr
Broken: C-C in [N-]=[N+]=NC(=O)CC(=O)NCBr 84.4, N-H in N 107.2
Formed: C-N in [N-]=[N+]=NC(=O)CN 81.6, C-H in O=CNCBr 94.3
ΔH = 191.6 - 175.9 = 15.7 kcal/mol

[N-]=[N+]=NCC(=O)NCCc1ccccc1 + CCl → CC(=O)CN=[N+]=[N-] + ClNCCc1ccccc1
Broken: C-N in [N-]=[N+]=NCC(=O)NCCc1ccccc1 99.5, C-Cl in CCl 83.6
Formed: C-C in CC(=O)CN=[N+]=[N-] 84.9, N-Cl in ClNCCc1ccccc1 61.1
ΔH = 183.1 - 146.0 = 37.1 kcal/mol